# Geometry (calculated, gas phase, Å, at the energy minimum)

37
C15H19NO2
H 2.037 1.943 4.181
H 0.527 0.394 -3.634
C -0.428 -1.421 -3.045
H -0.245 2.206 5.028
C 1.299 0.706 1.834
C -0.259 -1.088 1.824
H -1.294 -1.407 1.718
H -1.195 0.319 3.995
H -1.493 -3.235 -2.658
C 0.488 -1.131 0.474
C 1.312 2.474 3.560
C -1.934 -2.420 -4.608
O -1.626 -0.986 -0.697
C -1.682 -1.387 -5.505
H 1.426 3.541 3.761
H 1.974 0.100 2.450
H 0.237 -1.732 2.551
H -2.622 -3.210 -4.872
H 0.840 0.905 -0.258
N -0.273 0.605 3.692
H -2.173 -1.374 -6.467
H 1.149 -1.993 0.408
C 1.328 0.185 0.404
C -1.306 -2.444 -3.369
H -0.598 0.433 -5.855
H -0.822 2.645 3.414
O 0.269 -1.445 -1.839
H 2.329 0.010 0.018
C -0.090 2.033 3.964
C -0.443 -1.186 -0.705
C -0.797 -0.371 -5.162
C -0.165 -0.384 -3.923
H 0.939 2.782 1.454
C 1.592 2.172 2.086
H 2.622 2.427 1.830
C -0.115 0.356 2.272
H -0.807 0.978 1.675

Structure: O=C(Oc1ccccc1)[C@H]1C[C@H]2CCCN[C@@H]2C1

37
C15H19NO2
H -0.099 -4.933 -1.316
C -0.382 4.536 2.220
C 0.150 1.225 -0.517
O -1.034 1.379 -0.394
H -1.910 -3.821 0.871
C -0.005 3.331 1.639
H 0.322 -0.846 -2.957
C 0.463 5.737 0.313
C -0.012 -2.265 -1.322
C -0.953 -4.228 0.531
H -1.852 -5.029 -1.270
C 0.842 4.536 -0.279
H -0.858 4.533 3.190
C -0.034 -0.870 -1.930
C -1.002 -4.408 -0.989
C -0.148 5.739 1.561
C 0.604 3.351 0.394
C 1.111 -0.929 0.269
H -0.442 6.672 2.019
H 1.787 0.267 -1.437
O 1.071 2.174 -0.186
H 0.145 -3.107 2.032
C 0.845 -0.026 -0.980
H -0.832 -5.203 1.008
H 0.935 -2.757 -1.582
H -1.054 -0.485 -1.912
H 1.107 -0.363 1.201
H 1.142 -3.727 0.721
C 0.171 -3.278 0.955
H -0.938 -1.520 0.440
C 0.021 -1.985 0.178
H -0.185 2.390 2.137
H 1.320 4.510 -1.247
H 2.092 -1.397 0.173
H -1.965 -2.710 -1.582
H 0.646 6.668 -0.204
N -1.071 -3.158 -1.751

Structure: O=C(Oc1ccccc1)[C@H]1C[C@@H]2CCCN[C@H]2C1